A distorted molecule, computed positions (Å) and forces (kcal/mol/Å, ±0.2). Atoms in the order of the SMILES, hydrogens last

## CC#CC(=O)CC(=O)SC

Energy above the relaxed shape: 111.4 kcal/mol

18
positions, forces
C 1.445 0.734 3.044 -74.8 -117.6 72.7
C 0.391 0.811 2.111 -33.3 9.7 -17.0
C -0.563 1.039 1.398 -12.1 -12.5 -57.9
C -1.515 1.142 0.230 -133.9 27.9 190.8
O -2.756 1.346 0.602 108.9 -23.8 -53.8
C -1.041 1.297 -1.076 -95.5 178.0 -7.0
C -0.246 0.358 -1.441 73.6 -261.7 -83.7
O 0.877 0.132 -1.578 104.0 42.2 2.0
S -1.048 -1.525 -1.838 -85.8 74.1 25.0
C 0.321 -2.495 -1.953 -22.4 -65.8 -169.1
H 1.371 1.444 3.767 7.7 56.1 39.1
H 2.303 0.570 2.588 97.3 -1.7 -41.3
H 1.333 -0.311 3.770 0.5 58.9 -48.4
H -1.840 1.399 -1.779 -19.5 -0.9 -5.8
H -0.532 2.269 -1.067 5.3 0.9 -1.9
H -0.224 -3.504 -2.335 24.8 38.9 37.1
H 0.868 -2.652 -1.111 47.5 -7.5 42.0
H 0.752 -2.364 -3.099 7.6 4.6 77.3